# Geometry and vibrations, computed (isolated molecules, Å, at the energy minimum)

## CC(=O)NCOC(=O)[C@H](O)F, C5H8FNO4

Frequencies (harmonic, cm-1): 23, 40, 48, 67, 87, 137, 192, 231, 303, 353, 362, 439, 499, 517, 541, 610, 615, 664, 711, 820, 868, 924, 964, 1007, 1035, 1060, 1124, 1178, 1184, 1249, 1288, 1340, 1352, 1385, 1406, 1441, 1478, 1482, 1497, 1504, 1545, 1777, 1788, 3059, 3119, 3137, 3140, 3165, 3203, 3653, 3743
Zero-point energy: 3.927 eV
Entropy at 298.15 K (vibrations below 60 cm^-1 counted as 60): 457.1 J/(mol K)
Rotational constants (GHz): 2.489, 0.498, 0.469

19
CC(=O)NCOC(=O)[C@H](O)F C5H8FNO4
C -0.008 -0.722 -2.130
H -1.583 0.507 -2.979
O -1.071 0.428 3.588
H -2.072 -1.102 -2.427
C -1.280 -0.536 -2.915
H -1.142 1.325 3.236
C 1.408 0.228 -0.397
H -0.086 -1.222 3.012
F 1.170 0.145 3.750
H 1.829 1.212 -0.221
O 1.054 -0.335 0.896
O 0.693 -1.706 -2.232
N 0.304 0.311 -1.278
C 0.024 -0.142 3.024
C 0.280 0.441 1.636
H 2.134 -0.466 -0.799
H -0.343 1.068 -1.153
O -0.174 1.509 1.301
H -1.138 -0.943 -3.911

## CO[C@]1(S(C)(=O)=O)CS1, C4H8O3S2

Frequencies (harmonic, cm-1): 51, 108, 151, 179, 186, 210, 244, 265, 312, 334, 386, 473, 495, 529, 567, 685, 747, 829, 899, 938, 973, 977, 1070, 1082, 1150, 1188, 1199, 1239, 1281, 1349, 1382, 1456, 1460, 1464, 1481, 1500, 1522, 3049, 3065, 3135, 3136, 3169, 3171, 3186, 3241
Zero-point energy: 3.441 eV
Entropy at 298.15 K (vibrations below 60 cm^-1 counted as 60): 414.6 J/(mol K)
Rotational constants (GHz): 1.656, 1.195, 0.951

17
CO[C@]1(S(C)(=O)=O)CS1 C4H8O3S2
H -1.005 -1.923 0.416
H 1.290 -0.421 1.945
C 0.356 0.529 -0.391
C 0.310 1.043 -1.776
O -2.126 1.358 -0.108
O -0.946 0.460 1.889
O 1.194 -0.526 -0.137
S -1.218 0.424 0.483
H -2.694 -1.349 0.576
H -1.877 -1.273 -1.011
H 2.590 -1.301 1.094
C 1.947 -0.429 1.079
S 0.991 2.201 -0.550
C -1.744 -1.210 0.065
H 2.549 0.479 1.060
H 1.032 0.608 -2.453
H -0.649 1.331 -2.181

## OB(O)[C@H](Br)CF, C2H5BBrFO2

Frequencies (harmonic, cm-1): 44, 88, 144, 179, 272, 317, 449, 466, 565, 593, 630, 738, 796, 954, 1024, 1048, 1057, 1107, 1165, 1250, 1284, 1384, 1426, 1458, 1507, 3061, 3096, 3124, 3812, 3854
Zero-point energy: 2.287 eV
Entropy at 298.15 K (vibrations below 60 cm^-1 counted as 60): 379.2 J/(mol K)
Rotational constants (GHz): 2.272, 1.244, 0.938

12
OB(O)[C@H](Br)CF C2H5BBrFO2
H -0.186 1.679 -0.026
H 1.936 0.544 0.197
H -2.137 -1.065 -0.307
O -1.761 -1.139 0.575
H -0.380 -0.951 2.550
Br -1.189 0.586 -2.003
C 1.335 0.366 -0.696
B -0.682 -0.343 0.737
O -0.008 -0.333 1.916
C -0.111 0.648 -0.372
F 1.487 -0.965 -1.048
H 1.697 0.973 -1.523

## CO[C@H]1C[C@H](C[C@H](CCO)C(C)(C)c2nn[nH]n2)C[C@H]1S(C)(=O)=O, C15H28N4O4S

Frequencies (harmonic, cm-1): 34, 40, 48, 60, 66, 81, 97, 99, 106, 118, 146, 160, 169, 182, 200, 209, 211, 220, 232, 236, 254, 268, 271, 295, 305, 309, 318, 330, 347, 354, 366, 410, 416, 453, 469, 471, 499, 527, 538, 554, 633, 656, 683, 723, 735, 756, 787, 813, 830, 850, 862, 881, 894, 918, 937, 958, 964, 970, 981, 987, 990, 1006, 1030, 1032, 1039, 1060, 1064, 1076, 1099, 1110, 1120, 1132, 1145, 1163, 1168, 1176, 1186, 1187, 1195, 1206, 1209, 1218, 1223, 1240, 1243, 1259, 1269, 1285, 1295, 1307, 1310, 1329, 1339, 1344, 1347, 1352, 1364, 1365, 1372, 1386, 1396, 1402, 1408, 1414, 1428, 1429, 1455, 1472, 1479, 1480, 1485, 1486, 1490, 1498, 1500, 1502, 1503, 1513, 1516, 1523, 1524, 1542, 2988, 3009, 3014, 3028, 3034, 3045, 3045, 3048, 3049, 3057, 3064, 3066, 3073, 3080, 3084, 3100, 3108, 3109, 3116, 3124, 3135, 3138, 3143, 3143, 3168, 3191, 3533, 3841
Zero-point energy: 12.120 eV
Entropy at 298.15 K (vibrations below 60 cm^-1 counted as 60): 700.8 J/(mol K)
Rotational constants (GHz): 0.314, 0.173, 0.128

52
CO[C@H]1C[C@H](C[C@H](CCO)C(C)(C)c2nn[nH]n2)C[C@H]1S(C)(=O)=O C15H28N4O4S
S -3.560 1.170 -0.109
H 1.592 -2.902 -0.628
O -4.395 1.621 0.966
C 2.065 -0.244 -0.509
H -0.194 0.210 2.789
H 3.063 -0.220 -3.039
H -1.798 -1.300 -0.393
C -2.173 -0.057 1.966
H -0.765 -1.452 2.845
C 3.297 -1.029 -0.046
H -4.135 -0.769 3.569
C 3.059 2.125 -0.504
C -1.189 -0.423 -0.178
H 0.814 1.130 0.625
H -5.270 0.152 -1.253
C -0.088 -0.784 0.848
H 3.975 1.769 -0.034
C 2.963 -2.344 0.641
H -1.607 2.711 -2.077
H 3.873 -0.417 0.654
C 2.440 1.017 -1.356
C 1.156 0.096 0.689
N -0.514 1.511 -3.307
N -0.695 2.320 -2.288
O -3.082 -1.136 1.827
H 2.324 -2.179 1.514
H -3.694 -0.554 -1.704
C -3.587 -1.574 3.072
H 3.943 -1.260 -0.891
C -2.027 0.595 0.597
N 0.673 0.980 -3.136
H -2.788 -1.922 3.730
O 2.374 -3.294 -0.235
H -0.793 -0.041 -1.116
H 1.746 0.035 1.607
H 3.880 -2.812 0.994
N 0.303 2.342 -1.419
H 3.489 1.481 -3.187
H 4.400 0.450 -2.086
H 1.504 -0.880 -1.206
C -4.318 -0.219 -0.880
O -3.227 2.106 -1.157
H -4.262 -2.400 2.870
C 3.408 0.652 -2.485
C 1.159 1.491 -1.979
H 0.185 -1.835 0.739
H -2.546 0.642 2.717
H 3.316 2.976 -1.135
C -0.748 -0.550 2.235
H -1.469 1.531 0.706
H 2.384 2.481 0.269
H -4.459 -0.993 -0.133